Computed electron affinities of radicals (gas phase, 298.15 K, machine-learned potential, ±0.4 kcal/mol)

| radical | anion | electron affinity (kcal/mol) |
| --- | --- | --- |
| [CH2]C(=O)C1CCC1S | [CH2-]C(=O)C1CCC1S | 51.5 |
| CC(=O)[C]1CCC1S | CC(=O)[C-]1CCC1S | 45.1 |
| CC(=O)C1CCC1[S] | CC(=O)C1CCC1[S-] | 58.0 |
| CCCC([O])CCl | CCCC([O-])CCl | 57.3 |
| C1CC2C[N]CC2CO1 | C1CC2C[N-]CC2CO1 | 17.1 |
| [O]c1ccc(Br)[nH]1 | [O-]c1ccc(Br)[nH]1 | 39.9 |
| OC1=CC=C(Br)[N]1 | Oc1ccc(Br)[n-]1 | 49.7 |
| N#C[CH]C(N)=O | N#C[CH-]C(N)=O | 62.1 |
| N#CCC([NH])=O | N#CCC([NH-])=O | 80.4 |
| COc1cnc([N]O)s1 | COc1cnc([N-]O)s1 | 40.7 |
| COc1cnc(N[O])s1 | COc1cnc(N[O-])s1 | 33.1 |
| CC([NH])N | CC([NH-])N | 23.5 |
| [O]C(=O)C=CP | O=C([O-])C=CP | 85.9 |
| CC1[N]C1C(N)=O | CC1[N-]C1C(N)=O | 39.7 |
| CC1N[C]1C(N)=O | CC1N[C-]1C(N)=O | 33.2 |
| CC1NC1C([NH])=O | CC1NC1C([NH-])=O | 72.4 |
| [NH]CCC(F)C1CCC1 | [NH-]CCC(F)C1CCC1 | 24.4 |